Bonds broken and formed, calculated (isolated molecules, 298.15 K, bond dissociation enthalpies in kcal/mol, from a machine-learned potential, ±0.5 kcal/mol)

C#CCC(=S)OCO + S (hydrogen sulfide) -> OCS + C#CCC(O)=S; broken C-O in C#CCC(=S)OCO 66.5, S-H in S (hydrogen sulfide) 90.9; formed C-S in OCS 72.8, O-H in C#CCC(O)=S 82.5; ΔH 157.4 - 155.3 = 2.1 kcal/mol